Heats of reaction (calculated, isolated molecules, 298.15 K, ±0.4 to 0.9 kcal/mol)

reaction	type	ΔH (kcal/mol)
Cc1ccc(CC(=O)CCCO)cc1 + O[N+](=O)[O-] -> Cc1ccc(CC(=O)CCCO)c([N+](=O)[O-])c1 + O	nitration of the aromatic ring with nitric acid	-29.8
Cc1ccc(CC(=O)CCCO)cc1 + C -> CCc1ccc(C)cc1 + O=CCCCO	exchange of groups with methane	11.5
Cc1ccc(CC(=O)CCCO)cc1 + O[N+](=O)[O-] -> Cc1ccc(CC(=O)CCCO)cc1[N+](=O)[O-] + O	nitration of the aromatic ring with nitric acid	-27.7
Cc1ccc(CC(=O)CCCO)cc1 + [H][H] -> Cc1ccc(CC(O)CCCO)cc1	hydrogenation of the C=O bond	-13.2
BrC=CCBr + Cl -> ClC(Br)CCBr	addition of hydrogen chloride to the C=C bond	-14.1
BrC=CCBr + O -> OC(CBr)CBr	addition of water to the C=C bond	-13.9
BrC=CCBr + BrBr -> BrCC(Br)C(Br)Br	addition of bromine to the C=C bond	-24.5
BrC=CCBr + C -> CBr + CC=CBr	exchange of groups with methane	2.4
CS(=O)(=O)CCCCF + ClCl -> CS(=O)(=O)CCC(Cl)CF + Cl	chlorination of a saturated carbon	-29.5
CS(=O)(=O)CCCCF + C -> CCCCF + CS(C)(=O)=O	exchange of groups with methane	3.5
CS(=O)(=O)CCCCF + ClCl -> O=S(=O)(CCl)CCCCF + Cl	chlorination of a saturated carbon	-22.9
CS(=O)(=O)CCCCF + C -> CCCS(C)(=O)=O + CCF	exchange of groups with methane	2.7
CC(=O)NC(=O)CC(=O)O + CO -> COC(=O)CC(=O)NC(C)=O + O	esterification with methanol	-5.6
CC(=O)NC(=O)CC(=O)O + C -> CC(=O)NC=O + CCC(=O)O	exchange of groups with methane	6.2
CC(=O)NC(=O)CC(=O)O + O -> CC(=O)O + NC(=O)CC(=O)O	hydrolysis of the C(=O)-N bond	-4.1
CC(=O)NC(=O)CC(=O)O + CN -> CNC(=O)CC(=O)NC(C)=O + O	condensation of the acid with methylamine	-9.0
O=C(C[SiH3])Oc1ccccc1 + O -> O=C(O)C[SiH3] + Oc1ccccc1	hydrolysis of the C(=O)-O bond	-1.0
O=C(C[SiH3])Oc1ccccc1 + O[N+](=O)[O-] -> O=C(C[SiH3])Oc1ccccc1[N+](=O)[O-] + O	nitration of the aromatic ring with nitric acid	-27.3
O=C(C[SiH3])Oc1ccccc1 + ClCl -> O=C(C[SiH3])Oc1cccc(Cl)c1 + Cl	chlorination of the aromatic ring	-28.8
O=C(C[SiH3])Oc1ccccc1 + O[N+](=O)[O-] -> O=C(C[SiH3])Oc1cccc([N+](=O)[O-])c1 + O	nitration of the aromatic ring with nitric acid	-29.8
NS(=O)(=O)C1CNCS1 + ClCl -> NS(=O)(=O)C1(Cl)CNCS1 + Cl	chlorination of a saturated carbon	-28.0
NS(=O)(=O)C1CNCS1 + OO -> NS(=O)(=O)C1CNCS1=O + O	oxidation of the sulfur atom with hydrogen peroxide	-50.5
NS(=O)(=O)C1CNCS1 + ClCl -> NS(=O)(=O)C1SCNC1Cl + Cl	chlorination of a saturated carbon	-30.2
C=CCCCCCC#N + C=CC=C -> N#CCCCCCC1CC=CCC1	Diels-Alder reaction with 1,3-butadiene	-39.2
C=CCCCCCC#N + C -> C=CCCCC + CCC#N	exchange of groups with methane	3.2
C=CCCCCCC#N + [H][H] -> CCCCCCCC#N	hydrogenation of the C=C bond	-29.8
C=CCCCCCC#N + Br -> CC(Br)CCCCCC#N	addition of hydrogen bromide to the C=C bond	-20.0
CC(=O)ON=CN + C -> CC + NC=NOC=O	exchange of groups with methane	8.4
CC(=O)ON=CN + ClCl -> NC=NOC(=O)CCl + Cl	chlorination of a saturated carbon	-23.2
NCc1cccc(S(=O)(=O)NCS)c1 + ClCl -> NCc1cc(Cl)cc(S(=O)(=O)NCS)c1 + Cl	chlorination of the aromatic ring	-28.7
NCc1cccc(S(=O)(=O)NCS)c1 + O[N+](=O)[O-] -> NCc1cccc(S(=O)(=O)NCS)c1[N+](=O)[O-] + O	nitration of the aromatic ring with nitric acid	-24.3
NCc1cccc(S(=O)(=O)NCS)c1 + O[N+](=O)[O-] -> NCc1cc([N+](=O)[O-])cc(S(=O)(=O)NCS)c1 + O	nitration of the aromatic ring with nitric acid	-28.5
NCc1cccc(S(=O)(=O)NCS)c1 + C -> CN + Cc1cccc(S(=O)(=O)NCS)c1	exchange of groups with methane	3.5
COCNS(=O)(=O)CSC + ClCl -> COCNS(=O)(=O)CSCCl + Cl	chlorination of a saturated carbon	-25.3
COCNS(=O)(=O)CSC + ClCl -> COC(Cl)NS(=O)(=O)CSC + Cl	chlorination of a saturated carbon	-31.2
COCNS(=O)(=O)CSC + OO -> COCNS(=O)(=O)CS(C)=O + O	oxidation of the sulfur atom with hydrogen peroxide	-51.3
CCCSCS + ClCl -> SCSCCCCl + Cl	chlorination of a saturated carbon	-28.5
CCCSCS + C -> CCC + CSCS	exchange of groups with methane	3.5
CCCSCS + OO -> CCCS(=O)CS + O	oxidation of the sulfur atom with hydrogen peroxide	-53.0
CCCSCS + ClCl -> CCC(Cl)SCS + Cl	chlorination of a saturated carbon	-30.5
CC(=O)SCC(C)C + ClCl -> CC(=O)SC(Cl)C(C)C + Cl	chlorination of a saturated carbon	-27.1
CC(=O)SCC(C)C + C -> CC + CCCSC(C)=O	exchange of groups with methane	4.6
CC(=O)SCC(C)C + OO -> CC(=O)S(=O)CC(C)C + O	oxidation of the sulfur atom with hydrogen peroxide	-40.9